# Calculated reaction thermochemistry (isolated molecules, 298.15 K, from a machine-learned potential, ±0.03 eV)

| reaction | type | reaction enthalpy (eV) | Gibbs energy of reaction (eV) |
| --- | --- | --- | --- |
| CC(C)C=CC=CC=O + Cl = CC(C)C=CC(Cl)CC=O | addition of hydrogen chloride to the C=C bond | -0.248 | 0.218 |
| CC(C)C=CC=CC=O + ClCl = CC(C=CC=CC=O)CCl + Cl | chlorination of a saturated carbon | -1.211 | -1.188 |
| CCC=CC=CC=O + C=C = CCC1C=CC(C=O)CC1 | Diels-Alder reaction with ethylene | -1.491 | -0.869 |
| CCC=CC=CC=O + CO = CCC=CC=CC(O)OC | addition of methanol to the carbonyl group | -0.300 | 0.240 |
| COCC=CC=CC=O + O = COCC=CCC(O)C=O | addition of water to the C=C bond | -0.153 | 0.335 |
| COCC=CC=CC=O + OO = COCC=CC=CC(=O)O + O | oxidation of the C(=O)-H group with hydrogen peroxide | -3.759 | -3.692 |
| N#CCC=CC=CC=O + [H][H] = N#CCC=CCCC=O | hydrogenation of the C=C bond | -0.977 | -0.598 |
| N#CCC=CC=CC=O + O = NC(=O)CC=CC=CC=O | addition of water to the C≡N bond | -0.778 | -0.305 |
| O=CC=CC=CB(O)O + Br = O=CC=CC(Br)CB(O)O | addition of hydrogen bromide to the C=C bond | -0.473 | -0.003 |
| O=CC=CC=CB(O)O + [H][H] = OCC=CC=CB(O)O | hydrogenation of the C=O bond | -0.601 | -0.234 |
| O=CC=CC=CBr + C = C=CBr + CC=CC=O | exchange of groups with methane | 0.341 | 0.254 |
| O=CC=CC=CBr + CN = CN=CC=CC=CBr + O | imine formation with methylamine | -0.251 | -0.194 |